**Calculated conformers (isolated molecules, atoms numbered as in the SMILES, hydrogens last, ±0.4 kJ/mol)**

**COCc1ccc(-c2ccc([N+](=O)[O-])cc2)[nH]1**

| conformer | shape | ΔE (kJ/mol) |
| --- | --- | --- |
| 1 | C1-O2-C3-C4 -69°; O2-C3-C4-C5 135°; C6-C7-C8-C9 20°; C10-C11-N12-O13 -1° | 0.00 |
| 2 | C1-O2-C3-C4 -176°; O2-C3-C4-C5 -147°; C6-C7-C8-C9 -159°; C10-C11-N12-O13 -179° | 1.82 |
| 3 | C1-O2-C3-C4 177°; O2-C3-C4-C5 152°; C6-C7-C8-C9 7°; C10-C11-N12-O13 0° | 2.42 |
| 4 | C1-O2-C3-C4 180°; O2-C3-C4-C5 174°; C6-C7-C8-C9 -15°; C10-C11-N12-O13 1° | 2.85 |
| 5 | C1-O2-C3-C4 63°; O2-C3-C4-C5 69°; C6-C7-C8-C9 18°; C10-C11-N12-O13 -2° | 8.83 |

**COCc1ccc(COC)[nH]1**

| conformer | shape | ΔE (kJ/mol) |
| --- | --- | --- |
| 1 | C1-O2-C3-C4 -66°; O2-C3-C4-C5 130°; C6-C7-C8-O9 129°; C7-C8-O9-C10 -66° | 0.00 |
| 2 | C1-O2-C3-C4 -65°; O2-C3-C4-C5 127°; C6-C7-C8-O9 126°; C7-C8-O9-C10 -67° | 0.02 |
| 3 | C1-O2-C3-C4 -176°; O2-C3-C4-C5 -139°; C6-C7-C8-O9 128°; C7-C8-O9-C10 -67° | 3.06 |
| 4 | C1-O2-C3-C4 62°; O2-C3-C4-C5 74°; C6-C7-C8-O9 127°; C7-C8-O9-C10 -67° | 7.48 |
| 5 | C1-O2-C3-C4 176°; O2-C3-C4-C5 142°; C6-C7-C8-O9 142°; C7-C8-O9-C10 178° | 7.72 |

**COCc1ccc(N(C)C)[nH]1**

| conformer | shape | ΔE (kJ/mol) |
| --- | --- | --- |
| 1 | C1-O2-C3-C4 65°; O2-C3-C4-C5 -124°; C6-C7-N8-C9 120° | 0.00 |
| 2 | C1-O2-C3-C4 177°; O2-C3-C4-C5 138°; C6-C7-N8-C9 121° | 3.02 |
| 3 | C1-O2-C3-C4 178°; O2-C3-C4-C5 136°; C6-C7-N8-C9 10° | 4.68 |
| 4 | C1-O2-C3-C4 60°; O2-C3-C4-C5 77°; C6-C7-N8-C9 -116° | 8.12 |

**COCc1ccc(OC(F)(F)F)[nH]1**

| conformer | shape | ΔE (kJ/mol) |
| --- | --- | --- |
| 1 | C1-O2-C3-C4 -68°; O2-C3-C4-C5 131°; C6-C7-O8-C9 -82°; C7-O8-C9-F10 63° | 0.00 |
| 2 | C1-O2-C3-C4 -68°; O2-C3-C4-C5 130°; C6-C7-O8-C9 5°; C7-O8-C9-F10 61° | 4.33 |
| 3 | C1-O2-C3-C4 180°; O2-C3-C4-C5 179°; C6-C7-O8-C9 -1°; C7-O8-C9-F10 61° | 10.55 |
| 4 | C1-O2-C3-C4 61°; O2-C3-C4-C5 75°; C6-C7-O8-C9 -1°; C7-O8-C9-F10 -61° | 13.56 |
| 5 | C1-O2-C3-C4 -179°; O2-C3-C4-C5 -179°; C6-C7-O8-C9 -179°; C7-O8-C9-F10 180° | 18.07 |